Enthalpies of homolysis (calculated, gas phase, 298.15 K, ±0.6 kcal/mol)

C=Cc1cccc(NC(=O)CCl)c1:

bond: radicals formed | enthalpy of homolysis (kcal/mol)
C-C: vinyl radical, [CH]=C + O=C(CCl)Nc1c[c]ccc1 | 116.2
C-H: C=Cc1cc[c]c(NC(=O)CCl)c1 + hydrogen atom, [H] | 113.6
C-N: C=Cc1c[c]ccc1 + [NH]C(=O)CCl | 113.4
C-H: C=Cc1[c]ccc(NC(=O)CCl)c1 + hydrogen atom, [H] | 113.2
C-H: C=Cc1c[c]cc(NC(=O)CCl)c1 + hydrogen atom, [H] | 113.0
C-H: C=Cc1[c]c(NC(=O)CCl)ccc1 + hydrogen atom, [H] | 112.7
C-H: [CH]=Cc1cccc(NC(=O)CCl)c1 + hydrogen atom, [H] | 111.2
C-H: C=[C]c1cccc(NC(=O)CCl)c1 + hydrogen atom, [H] | 104.0
N-H: C=Cc1cccc([N]C(=O)CCl)c1 + hydrogen atom, [H] | 98.9
C-H: C=Cc1cccc(NC(=O)[CH]Cl)c1 + hydrogen atom, [H] | 92.9
C-N: C=Cc1cccc([NH])c1 + O=[C]CCl | 85.8
C-C: C=Cc1cccc(N[C]=O)c1 + [CH2]Cl | 85.3
C-Cl: [CH2]C(=O)Nc1cccc(C=C)c1 + chlorine atom, [Cl] | 80.1

C=Cc1cccc(NC(=O)CN(C)C)c1:

C-C: vinyl radical, [CH]=C + CN(C)CC(=O)Nc1c[c]ccc1 | 116.1
C-N: C=Cc1c[c]ccc1 + CN(C)CC([NH])=O | 115.0
C-H: C=Cc1cc[c]c(NC(=O)CN(C)C)c1 + hydrogen atom, [H] | 113.5
C-H: C=Cc1[c]ccc(NC(=O)CN(C)C)c1 + hydrogen atom, [H] | 113.1
C-H: C=Cc1c[c]cc(NC(=O)CN(C)C)c1 + hydrogen atom, [H] | 112.8
C-H: C=Cc1[c]c(NC(=O)CN(C)C)ccc1 + hydrogen atom, [H] | 112.8
C-H: [CH]=Cc1cccc(NC(=O)CN(C)C)c1 + hydrogen atom, [H] | 111.1
C-H: C=[C]c1cccc(NC(=O)CN(C)C)c1 + hydrogen atom, [H] | 103.8
N-H: C=Cc1cccc([N]C(=O)CN(C)C)c1 + hydrogen atom, [H] | 101.1
C-H: [CH2]N(C)CC(=O)Nc1cccc(C=C)c1 + hydrogen atom, [H] | 93.5
C-H: C=Cc1cccc(NC(=O)[CH]N(C)C)c1 + hydrogen atom, [H] | 89.8
C-N: C=Cc1cccc([NH])c1 + CN(C)C[C]=O | 86.0
C-C: C=Cc1cccc(N[C]=O)c1 + [CH2]N(C)C | 82.2
C-N: [CH2]C(=O)Nc1cccc(C=C)c1 + C[N]C | 78.9
C-N: C=Cc1cccc(NC(=O)C[N]C)c1 + methyl radical, [CH3] | 78.3

C=Cc1cccc(NC(=O)CN)c1:

C-C: vinyl radical, [CH]=C + NCC(=O)Nc1c[c]ccc1 | 116.0
C-H: C=Cc1cc[c]c(NC(=O)CN)c1 + hydrogen atom, [H] | 113.5
C-H: C=Cc1[c]ccc(NC(=O)CN)c1 + hydrogen atom, [H] | 113.1
C-H: C=Cc1c[c]cc(NC(=O)CN)c1 + hydrogen atom, [H] | 112.8
C-H: C=Cc1[c]c(NC(=O)CN)ccc1 + hydrogen atom, [H] | 112.8
C-N: C=Cc1c[c]ccc1 + [NH]C(=O)CN | 112.6
C-H: [CH]=Cc1cccc(NC(=O)CN)c1 + hydrogen atom, [H] | 111.5
C-H: C=[C]c1cccc(NC(=O)CN)c1 + hydrogen atom, [H] | 103.9
N-H: C=Cc1cccc(NC(=O)C[NH])c1 + hydrogen atom, [H] | 99.9
N-H: C=Cc1cccc([N]C(=O)CN)c1 + hydrogen atom, [H] | 98.6
C-N: C=Cc1cccc([NH])c1 + NC[C]=O | 85.5
C-N: [CH2]C(=O)Nc1cccc(C=C)c1 + amino radical, [NH2] | 84.9
C-H: C=Cc1cccc(NC(=O)[CH]N)c1 + hydrogen atom, [H] | 83.3
C-C: C=Cc1cccc(N[C]=O)c1 + [CH2]N | 83.0